A distorted molecule: calculated positions (Å), relaxed positions (Å), forces (kcal/mol/Å, ±0.2) and work on the way back, half of force times distance (kcal/mol); atoms in the order of the SMILES, hydrogens last

## O/N=C(\Cc1ccco1)C1CC1

atom x y z x0 y0 z0 Fx Fy Fz work
O1 0.300 -3.433 -0.037 0.342 -3.369 -0.042 72.7 124.3 -6.3 5.5
N2 -0.502 -2.448 0.608 -0.502 -2.448 0.608 -7.8 -16.4 0.3 0.0
C3 -0.008 -1.269 0.623 -0.008 -1.269 0.623 7.7 -8.8 -6.1 0.0
C4 1.334 -0.898 0.036 1.334 -0.898 0.036 0.5 0.0 0.0 0.0
C5 1.302 0.418 -0.652 1.302 0.418 -0.652 0.2 -0.7 -0.2 0.0
C6 1.837 1.633 -0.374 1.837 1.633 -0.374 -0.1 0.2 -0.1 0.0
C7 1.396 2.517 -1.413 1.396 2.517 -1.413 -0.4 -0.5 -0.1 0.0
C8 0.627 1.768 -2.237 0.627 1.768 -2.237 0.4 0.3 0.3 0.0
O9 0.558 0.484 -1.792 0.558 0.484 -1.792 0.1 0.3 0.4 0.0
C10 -0.810 -0.193 1.248 -0.810 -0.193 1.248 -1.2 -0.6 0.6 0.0
C11 -2.233 -0.425 1.654 -2.233 -0.425 1.654 -0.3 0.8 0.1 0.0
C12 -1.938 0.422 0.451 -1.938 0.422 0.451 -0.1 0.1 0.1 0.0
H13 -0.171 -4.177 0.015 -0.171 -4.177 0.015 -72.1 -97.3 12.0 0.0
H14 2.065 -0.841 0.845 2.065 -0.841 0.845 -0.2 0.1 -0.1 0.0
H15 1.659 -1.681 -0.645 1.659 -1.681 -0.645 -0.2 -0.5 0.1 0.0
H16 2.466 1.869 0.466 2.466 1.869 0.466 0.1 0.0 0.1 0.0
H17 1.622 3.562 -1.527 1.622 3.562 -1.527 0.1 0.2 -0.1 0.0
H18 0.090 1.981 -3.141 0.090 1.981 -3.141 -0.2 0.0 -0.3 0.0
H19 -0.231 0.502 1.841 -0.231 0.502 1.841 0.3 -0.5 -0.2 0.0
H20 -2.575 0.072 2.549 -2.575 0.072 2.549 0.2 -0.2 -0.3 0.0
H21 -2.630 -1.413 1.485 -2.630 -1.413 1.485 0.2 -0.3 0.1 0.0
H22 -2.127 -0.008 -0.521 -2.127 -0.008 -0.521 -0.1 -0.3 -0.3 0.0
H23 -2.073 1.491 0.520 -2.073 1.491 0.520 0.2 -0.2 0.1 0.0

Sum of the work: 5.5 kcal/mol. Energy above the relaxed shape: 5.1 kcal/mol